# Calculated geometry (gas phase, Å, at the energy minimum)

## O=CCC(=O)O/N=C/S, C4H5NO3S

Rotational constants (GHz): 5.720, 0.444, 0.426

14
O=CCC(=O)O/N=C/S
H -0.2041 -0.3542 2.1297
C -0.9354 0.2367 1.5872
C -0.6196 0.3513 0.1185
H 1.4894 -0.6715 -3.9638
O -0.7367 1.8303 3.3538
N 0.6748 -0.5105 -1.5920
H 1.9138 -2.0815 -1.0392
H -1.5336 2.3765 1.5845
C -1.0805 1.6027 2.2222
O 0.3440 -0.5553 -0.2064
S 2.1941 -1.6644 -3.4051
C 1.5406 -1.4199 -1.8146
O -1.1392 1.1178 -0.6353
H -1.9078 -0.2579 1.6605

## OCC/C(O)=C\F, C4H7FO2

Rotational constants (GHz): 4.860, 1.636, 1.308

14
OCC/C(O)=C\F
H 0.5492 -0.4896 -1.6668
H -1.9819 -1.2215 -1.6450
F 1.7064 0.4331 2.2649
C 1.0491 0.1172 0.0511
O 1.3779 -0.3032 -1.2073
C -1.4359 -0.1875 -0.0640
H -1.3545 -1.0888 0.5468
H -0.3689 1.6260 -0.4115
H -2.3893 0.2994 0.1485
C 1.9506 -0.0324 1.0186
H -0.3769 1.0990 1.2737
O -1.3567 -0.5214 -1.4541
C -0.2889 0.7565 0.2448
H 2.9197 -0.4869 0.9002

## COc1nsc2c1[C@](C(C)=O)(C(=O)O)CC2, C10H11NO4S

Rotational constants (GHz): 0.640, 0.466, 0.372

27
COc1nsc2c1[C@](C(C)=O)(C(=O)O)CC2
C 0.9011 -1.7908 -0.1705
C 1.5518 2.0980 2.5084
H 1.8938 1.5887 3.4022
H 2.3759 2.6117 2.0187
H -1.1592 -1.8274 -2.3550
O 2.1060 -1.2693 -0.4584
O -2.5616 -1.3767 -0.4203
C -0.2325 -0.8899 -0.6037
C -1.5223 -1.2167 0.1768
S -0.1257 2.9258 -1.3711
H -0.7218 -0.5322 2.0562
C -0.3899 1.2602 -1.5850
H -1.0935 -2.2489 1.9669
C -0.4608 -1.0245 -2.1383
O 1.0327 1.0728 1.6587
C -1.4394 -1.2574 1.6766
N 0.5369 2.7670 0.1446
C 0.0336 0.5895 -0.4789
H 0.7748 2.8197 2.7496
H 0.4984 -1.2401 -2.6077
C 0.5514 1.4996 0.4835
H -2.4260 -1.0816 2.0946
H 2.7581 -1.9304 -0.1930
H -0.6227 0.5805 -3.6358
C -0.9645 0.3525 -2.6283
O 0.7586 -2.8788 0.3243
H -2.0533 0.3988 -2.6149